## Reaction energies, calculated (gas phase, 298.15 K, ±0.7 kcal/mol)

reaction: type | ΔH (kcal/mol) | Gibbs energy of reaction (kcal/mol)
COCC=NCS + methane (C) → CC=NCS + dimethyl ether (COC): exchange of groups with methane | 2.9 | 1.3
N#CCC(N)C(=O)NCCCl + methane (C) → CCC#N + NCC(=O)NCCCl: exchange of groups with methane | 5.6 | 2.9
CNc1ccccc1 + nitric acid (O[N+](=O)[O-]) → CNc1cccc([N+](=O)[O-])c1 + water (O): nitration of the aromatic ring with nitric acid | -31.7 | -30.4
CC(C)(C)c1nc(C(O)C2CCC2)c[nH]1 + methane (C) → isobutane (CC(C)C) + Cc1nc(C(O)C2CCC2)c[nH]1: exchange of groups with methane | 4.7 | 1.5
FCCCCC1CC1 + methane (C) → methylcyclopropane (CC1CC1) + CCCCF: exchange of groups with methane | 2.7 | 1.0
C=CCS(=O)(=O)NCO + chlorine (ClCl) → C=CC(Cl)S(=O)(=O)NCO + hydrogen chloride (Cl): chlorination of a saturated carbon | -24.7 | -23.8